Calculated vibrations (gas phase, harmonic):

C#C[C@]12CNC[C@@]1(Cl)OCCC[C@@H]2C(C)(C)C, C14H22ClNO:

Vibrational wavenumbers, cm⁻¹: 61, 73, 112, 145, 147, 170, 188, 196, 209, 229, 243, 251, 283, 300, 326, 338, 350, 355, 377, 401, 404, 411, 423, 448, 487, 524, 536, 542, 583, 635, 651, 678, 718, 767, 828, 856, 874, 888, 891, 913, 943, 951, 954, 961, 976, 988, 996, 1028, 1036, 1051, 1063, 1097, 1118, 1123, 1134, 1142, 1179, 1191, 1214, 1232, 1249, 1263, 1279, 1284, 1327, 1329, 1336, 1338, 1370, 1377, 1395, 1401, 1405, 1405, 1426, 1434, 1483, 1488, 1490, 1490, 1492, 1495, 1506, 1507, 1513, 1517, 1524, 1531, 2162, 3009, 3025, 3026, 3034, 3043, 3055, 3067, 3071, 3076, 3077, 3098, 3102, 3106, 3108, 3118, 3121, 3128, 3146, 3148, 3156, 3460, 3521
Zero-point energy: 895 kJ/mol
Entropy at 298.15 K (vibrations below 60 cm^-1 counted as 60): 533.0 J/(mol K)
Rotational constants (GHz): 0.604, 0.398, 0.350

C#C[C@]12CNCC[C@H]1[C@@H](N)CC[C@H]2S(=O)(=O)Nc1ccccc1, C17H23N3O2S:

Vibrational wavenumbers, cm⁻¹: 18, 30, 51, 88, 105, 111, 130, 145, 165, 191, 199, 216, 230, 241, 246, 272, 306, 320, 328, 354, 367, 387, 407, 415, 440, 447, 468, 500, 504, 535, 550, 557, 574, 600, 618, 626, 650, 657, 662, 704, 743, 754, 765, 786, 834, 840, 845, 878, 882, 892, 914, 921, 928, 930, 981, 994, 1002, 1003, 1015, 1021, 1040, 1044, 1049, 1061, 1095, 1100, 1102, 1116, 1138, 1142, 1151, 1172, 1183, 1187, 1195, 1200, 1221, 1240, 1252, 1277, 1288, 1296, 1311, 1319, 1331, 1347, 1351, 1354, 1362, 1363, 1380, 1388, 1403, 1417, 1432, 1444, 1466, 1482, 1498, 1499, 1502, 1506, 1514, 1531, 1532, 1643, 1650, 1655, 2162, 2952, 2965, 2979, 2985, 3041, 3052, 3072, 3084, 3091, 3094, 3106, 3115, 3147, 3176, 3186, 3196, 3208, 3225, 3254, 3458, 3490, 3506, 3576
Zero-point energy: 1021 kJ/mol
Entropy at 298.15 K (vibrations below 60 cm^-1 counted as 60): 607.5 J/(mol K)
Rotational constants (GHz): 0.503, 0.160, 0.153

C#C[C@]12CNCC[C@H]1[C@@H](N)CC[C@@H]2S(=O)(=O)Nc1ccccc1, C17H23N3O2S:

Vibrational wavenumbers, cm⁻¹: 12, 37, 52, 78, 106, 111, 129, 140, 163, 170, 213, 221, 229, 238, 247, 260, 280, 313, 326, 333, 341, 376, 389, 412, 418, 430, 457, 490, 508, 512, 535, 542, 568, 581, 607, 621, 624, 645, 649, 659, 704, 710, 761, 790, 816, 834, 843, 844, 877, 885, 914, 920, 925, 933, 945, 982, 985, 1001, 1005, 1015, 1038, 1044, 1054, 1072, 1076, 1096, 1115, 1124, 1138, 1144, 1167, 1173, 1182, 1185, 1194, 1213, 1225, 1246, 1250, 1264, 1284, 1300, 1310, 1320, 1326, 1338, 1348, 1358, 1359, 1360, 1382, 1393, 1397, 1413, 1429, 1438, 1442, 1477, 1495, 1497, 1504, 1507, 1510, 1515, 1539, 1641, 1654, 1656, 2168, 2940, 2952, 2982, 3002, 3036, 3057, 3060, 3083, 3086, 3086, 3110, 3115, 3166, 3171, 3184, 3194, 3200, 3211, 3461, 3490, 3540, 3574, 3609
Zero-point energy: 1019 kJ/mol
Entropy at 298.15 K (vibrations below 60 cm^-1 counted as 60): 614.5 J/(mol K)
Rotational constants (GHz): 0.399, 0.182, 0.165

C#C[C@]12CNCC[C@H]3SC[C@@]31CCCCCS2, C14H21NS2:

Vibrational wavenumbers, cm⁻¹: 61, 90, 96, 120, 139, 157, 172, 194, 223, 234, 253, 265, 275, 317, 335, 346, 374, 407, 414, 436, 473, 488, 496, 518, 562, 593, 632, 638, 650, 683, 709, 726, 741, 752, 776, 816, 828, 861, 886, 891, 911, 932, 945, 954, 992, 1009, 1045, 1057, 1062, 1082, 1093, 1126, 1140, 1148, 1158, 1187, 1193, 1202, 1219, 1223, 1245, 1277, 1280, 1286, 1301, 1308, 1332, 1346, 1371, 1379, 1384, 1388, 1396, 1404, 1413, 1417, 1469, 1475, 1480, 1483, 1484, 1498, 1501, 1507, 1514, 1518, 2153, 3021, 3026, 3035, 3036, 3044, 3046, 3053, 3063, 3065, 3067, 3078, 3078, 3082, 3086, 3094, 3097, 3102, 3132, 3165, 3458, 3552
Zero-point energy: 863 kJ/mol
Entropy at 298.15 K (vibrations below 60 cm^-1 counted as 60): 525.8 J/(mol K)
Rotational constants (GHz): 0.523, 0.390, 0.328